Conformers (calculated, gas phase, atoms numbered as in the SMILES, hydrogens last, from a machine-learned potential, ±0.4 kJ/mol)

COC(=O)[C@H]1CCC=C1S:

conformer,shape,relative energy (kJ/mol)
1,C1-O2-C3-O4 1°; O2-C3-C5-C6 76°; C8-C9-S10-H20 140°,0.0
2,C1-O2-C3-O4 -2°; O2-C3-C5-C6 164°; C8-C9-S10-H20 153°,0.9
3,C1-O2-C3-O4 2°; O2-C3-C5-C6 -21°; C8-C9-S10-H20 154°,1.6
4,C1-O2-C3-O4 1°; O2-C3-C5-C6 -52°; C8-C9-S10-H20 4°,7.3

C=C(C)C/C(COC)=N/C:

conformer,shape,relative energy (kJ/mol)
1,C1-C2-C4-C5 -106°; C2-C4-C5-C6 79°; C4-C5-C6-O7 -134°; C5-C6-O7-C8 66°,0.0
2,C1-C2-C4-C5 104°; C2-C4-C5-C6 -72°; C4-C5-C6-O7 -44°; C5-C6-O7-C8 -70°,0.8
3,C1-C2-C4-C5 -117°; C2-C4-C5-C6 58°; C4-C5-C6-O7 -104°; C5-C6-O7-C8 178°,1.8
4,C1-C2-C4-C5 111°; C2-C4-C5-C6 -71°; C4-C5-C6-O7 -106°; C5-C6-O7-C8 179°,1.9

C=C(C)C/C(COC)=N\C:

conformer,shape,relative energy (kJ/mol)
1,C1-C2-C4-C5 -9°; C2-C4-C5-C6 -89°; C4-C5-C6-O7 -54°; C5-C6-O7-C8 -68°,0.0
2,C1-C2-C4-C5 -10°; C2-C4-C5-C6 -87°; C4-C5-C6-O7 -48°; C5-C6-O7-C8 180°,1.7
3,C1-C2-C4-C5 110°; C2-C4-C5-C6 -71°; C4-C5-C6-O7 -52°; C5-C6-O7-C8 -68°,1.8
4,C1-C2-C4-C5 110°; C2-C4-C5-C6 -66°; C4-C5-C6-O7 -47°; C5-C6-O7-C8 175°,1.9

CC(C)(C)COc1n[nH]c(C#N)n1:

conformer,shape,relative energy (kJ/mol)
1,C1-C2-C5-O6 -180°; C2-C5-O6-C7 180°; C5-O6-C7-N8 0°,0.0
2,C1-C2-C5-O6 179°; C2-C5-O6-C7 179°; C5-O6-C7-N8 179°,1.2
3,C1-C2-C5-O6 -60°; C2-C5-O6-C7 -102°; C5-O6-C7-N8 175°,4.3